## Enthalpies of isomers (computed, gas phase, 298.15 K)

### C16H19NO3 (±1.3 kJ/mol)

{"isomer": "COC(=O)[C@]1(/N=C\\C2CCC2)COc2ccccc2C1", "enthalpy_above_the_lowest_of_these_kj_per_mol": 13}
{"isomer": "COC(=O)[C@]1(/N=C/C2CCC2)COc2ccccc2C1", "enthalpy_above_the_lowest_of_these_kj_per_mol": 0}

### C13H16O (±3 kJ/mol)

{"isomer": "C(=C\\C1CCOCC1)/c1ccccc1", "enthalpy_above_the_lowest_of_these_kj_per_mol": 13}
{"isomer": "CC[C@H](C=O)/C=C/c1ccc(C)cc1", "enthalpy_above_the_lowest_of_these_kj_per_mol": 0}

### C14H23BN4O4 (±4 kJ/mol)

{"isomer": "CN[C@H]1CC[C@H](C)[C@](/C=N/c2cn[nH]c2B(O)O)([C@@H](O)C=O)C1", "enthalpy_above_the_lowest_of_these_kj_per_mol": 234}
{"isomer": "O=C(Nc1nc(B(O)O)c[nH]1)N1CC[C@H]2[C@@H](CO)CCC[C@H]2C1", "enthalpy_above_the_lowest_of_these_kj_per_mol": 0}

### C7H11NO2 (±1.9 kJ/mol)

{"isomer": "C=C[C@H](CCC(C)=O)N=O", "enthalpy_above_the_lowest_of_these_kj_per_mol": 297}
{"isomer": "C#CCC(=O)N(C)COC", "enthalpy_above_the_lowest_of_these_kj_per_mol": 232}
{"isomer": "COC[C@H](C#N)C[C@H]1CO1", "enthalpy_above_the_lowest_of_these_kj_per_mol": 221}
{"isomer": "C=C/C=N/OC(=O)CCC", "enthalpy_above_the_lowest_of_these_kj_per_mol": 205}
{"isomer": "C=C[C@H]1NC(=O)[C@@H]1COC", "enthalpy_above_the_lowest_of_these_kj_per_mol": 163}
{"isomer": "CC(=O)OCC(C)(C)C#N", "enthalpy_above_the_lowest_of_these_kj_per_mol": 0}

### C11H20N2O (±1 kJ/mol)

{"isomer": "CCO[C@H]1CN[C@H]2C[C@@H]3CNCC[C@]321", "enthalpy_above_the_lowest_of_these_kj_per_mol": 270}
{"isomer": "CCO[C@H]1CN[C@H]2C[C@H]3CNCC[C@]321", "enthalpy_above_the_lowest_of_these_kj_per_mol": 95}
{"isomer": "CCO[C@H]1CN[C@H]2C[C@H]3CNCC[C@@]321", "enthalpy_above_the_lowest_of_these_kj_per_mol": 47}
{"isomer": "CCO[C@H]1CN[C@@H]2C[C@H]3CNCC[C@]321", "enthalpy_above_the_lowest_of_these_kj_per_mol": 0}

### C7H8O (±1.5 kJ/mol)

{"isomer": "C=C[C@H]1C=C1[C@H]1CO1", "enthalpy_above_the_lowest_of_these_kj_per_mol": 329}
{"isomer": "C#C[C@H](C=C)OC=C", "enthalpy_above_the_lowest_of_these_kj_per_mol": 253}
{"isomer": "C#C[C@H]1CC[C@@H]2O[C@H]12", "enthalpy_above_the_lowest_of_these_kj_per_mol": 178}
{"isomer": "C/C=C/c1ccco1", "enthalpy_above_the_lowest_of_these_kj_per_mol": 9}
{"isomer": "c1occ2c1CCC2", "enthalpy_above_the_lowest_of_these_kj_per_mol": 0}

### C8H12S2 (±1.9 kJ/mol)

{"isomer": "C#CCSSCC1CCC1", "enthalpy_above_the_lowest_of_these_kj_per_mol": 243}
{"isomer": "CSc1cscc1C(C)C", "enthalpy_above_the_lowest_of_these_kj_per_mol": 14}
{"isomer": "CC(C)(C)c1cscc1S", "enthalpy_above_the_lowest_of_these_kj_per_mol": 8}
{"isomer": "CC(C)(C)c1ccc(S)s1", "enthalpy_above_the_lowest_of_these_kj_per_mol": 0}

### C8H6OS (±1.9 kJ/mol)

{"isomer": "C#C[C@H]1O[C@@H]1c1cccs1", "enthalpy_above_the_lowest_of_these_kj_per_mol": 280}
{"isomer": "C#Cc1ccc([C@H]2CO2)s1", "enthalpy_above_the_lowest_of_these_kj_per_mol": 273}
{"isomer": "O=CC1=C[C@H]1c1cccs1", "enthalpy_above_the_lowest_of_these_kj_per_mol": 262}
{"isomer": "C#CCC(=S)c1ccco1", "enthalpy_above_the_lowest_of_these_kj_per_mol": 244}
{"isomer": "O=C[C@H]1C=C1c1cccs1", "enthalpy_above_the_lowest_of_these_kj_per_mol": 225}
{"isomer": "O=CC#CCc1cccs1", "enthalpy_above_the_lowest_of_these_kj_per_mol": 197}
{"isomer": "C#CC(=O)Cc1cccs1", "enthalpy_above_the_lowest_of_these_kj_per_mol": 184}
{"isomer": "CC#Cc1ccc(C=O)s1", "enthalpy_above_the_lowest_of_these_kj_per_mol": 144}
{"isomer": "C#Cc1ccc(C(C)=O)s1", "enthalpy_above_the_lowest_of_these_kj_per_mol": 137}
{"isomer": "O=C=C/C=C/c1cccs1", "enthalpy_above_the_lowest_of_these_kj_per_mol": 104}
{"isomer": "2-(2-furyl)thiophene (c1coc(-c2cccs2)c1)", "enthalpy_above_the_lowest_of_these_kj_per_mol": 41}
{"isomer": "Sc1ccc2ccoc2c1", "enthalpy_above_the_lowest_of_these_kj_per_mol": 0}